Calculated conformers of O=C1OC[C@@H](C2CCC2)[C@H]1CCl (isolated molecules, atoms numbered as in the SMILES, hydrogens last, from a machine-learned potential, ±0.1 kcal/mol)

conformer: shape, ΔE (kcal/mol)
1: C4-C5-C6-C7 -166°; C5-C10-C11-Cl12 -70°, 0.00
2: C4-C5-C6-C7 45°; C5-C10-C11-Cl12 -65°, 0.28
3: C4-C5-C6-C7 -171°; C5-C10-C11-Cl12 62°, 1.35
4: C4-C5-C6-C7 -68°; C5-C10-C11-Cl12 -77°, 1.44
5: C4-C5-C6-C7 -73°; C5-C10-C11-Cl12 63°, 2.14